Calculated geometry and vibrations of NN1CC[C@H](Cc2ccccc2)C1, C11H16N2 (gas phase, Å, at the energy minimum)

Vibrational wavenumbers, cm⁻¹: 32, 37, 66, 100, 173, 235, 277, 286, 352, 376, 405, 411, 427, 501, 588, 594, 629, 662, 712, 757, 815, 845, 860, 868, 898, 925, 932, 951, 969, 988, 1004, 1018, 1020, 1040, 1050, 1083, 1116, 1124, 1158, 1171, 1183, 1199, 1209, 1226, 1236, 1250, 1265, 1300, 1316, 1332, 1337, 1352, 1358, 1369, 1392, 1392, 1485, 1494, 1499, 1508, 1526, 1533, 1632, 1654, 1666, 2918, 2939, 3029, 3061, 3064, 3084, 3087, 3112, 3120, 3166, 3170, 3185, 3194, 3207, 3371, 3555
Zero-point energy: 672 kJ/mol
Entropy at 298.15 K (vibrations below 60 cm^-1 counted as 60): 448.8 J/(mol K)
Rotational constants (GHz): 1.804, 0.414, 0.369

29
NN1CC[C@H](Cc2ccccc2)C1 C11H16N2
H 0.2779 -3.6547 -1.3842
H -1.1149 -1.9459 2.6079
C -1.3529 -1.6486 1.5887
H 2.7173 4.1501 -1.3088
N -0.6554 -3.2807 -1.5663
H 1.1200 1.9140 1.9734
H 0.5366 -0.5378 1.6822
H -2.3540 -3.3074 0.5279
H -2.3254 -1.1572 1.6050
H -1.3553 1.0824 1.5646
H -0.7044 1.6379 -1.8821
C -0.9038 0.6761 0.6560
H -1.7110 0.5242 -0.0634
C 0.0635 2.0410 -1.2340
H 2.7868 3.4909 1.0763
H -0.6631 -3.6144 0.9657
C 0.0918 1.6593 0.1061
H 1.0607 -2.0705 -0.0107
C 1.0020 2.9335 -1.7443
C 1.0859 2.1947 0.9279
C 0.1949 -1.4318 -0.2553
C 2.0262 3.0843 0.4242
H -0.6321 -2.8546 -2.4832
N -0.9489 -2.2595 -0.6249
C -1.3780 -2.8423 0.6393
H 0.9606 3.2204 -2.7858
H 0.4794 -0.7725 -1.0751
C 1.9873 3.4566 -0.9165
C -0.2916 -0.6877 0.9894